Torsional energies (calculated, isolated molecules, the rest relaxed at each angle, atoms numbered as in the SMILES, hydrogens last, ±0.4 kJ/mol)

O[C@@H]([SiH3])Cl

| H5-O1-C2-Si3 angle (degrees) | energy (kJ/mol) |
| --- | --- |
| -165 | 2 |
| -150 | 5 |
| -135 | 9 |
| -120 | 11 |
| -105 | 10 |
| -90 | 8 |
| -75 | 4 |
| -60 | 2 |
| -45 | 2 |
| -30 | 5 |
| -15 | 9 |
| 0 | 14 |
| 15 | 17 |
| 30 | 19 |
| 45 | 20 |
| 60 | 20 |
| 75 | 19 |
| 90 | 18 |
| 105 | 16 |
| 120 | 13 |
| 135 | 8 |
| 150 | 4 |
| 165 | 1 |
| 180 | 0 |

O/C=C/[C@@H]1CO1

| C2-C3-C4-C5 angle (degrees) | energy (kJ/mol) |
| --- | --- |
| -165 | 0 |
| -150 | 0 |
| -135 | 3 |
| -120 | 8 |
| -105 | 13 |
| -90 | 15 |
| -75 | 13 |
| -60 | 10 |
| -45 | 7 |
| -30 | 7 |
| -15 | 8 |
| 0 | 11 |
| 15 | 12 |
| 30 | 9 |
| 45 | 5 |
| 60 | 2 |
| 75 | 1 |
| 90 | 3 |
| 105 | 6 |
| 120 | 11 |
| 135 | 13 |
| 150 | 11 |
| 165 | 7 |
| 180 | 2 |

O=[N+]([O-])[C@@H](O)Cl

| O1-N2-C4-O5 angle (degrees) | energy (kJ/mol) |
| --- | --- |
| -165 | 17 |
| -150 | 22 |
| -135 | 23 |
| -120 | 22 |
| -105 | 19 |
| -90 | 15 |
| -75 | 11 |
| -60 | 6 |
| -45 | 1 |
| -30 | 0 |
| -15 | 2 |
| 0 | 8 |
| 15 | 16 |
| 30 | 21 |
| 45 | 23 |
| 60 | 21 |
| 75 | 18 |
| 90 | 14 |
| 105 | 9 |
| 120 | 5 |
| 135 | 1 |
| 150 | 0 |
| 165 | 2 |
| 180 | 8 |